Isomers, computed (isolated molecules, 298.15 K, from a machine-learned potential, ±0.2 kcal/mol)

C14H23N3O3S

isomer: relative enthalpy (kcal/mol)
C[C@@H]1CCC[C@@H]2CC[C@@H](S(=O)(=O)Nc3nnco3)C[C@@H]2C1: 0.0
C[C@@H]1CCC[C@@H]2CC[C@H](S(=O)(=O)Nc3nnco3)C[C@@H]2C1: 2.8
C[C@@H]1CCC[C@@H]2CC[C@H](S(=O)(=O)Nc3nnco3)C[C@H]2C1: 0.5
C[C@@H]1CCC[C@H]2CC[C@@H](S(=O)(=O)Nc3nnco3)C[C@H]2C1: 1.6

C8H6N2O

N#Cc1ccc(/C=N\O)cc1: 2.4
N#Cc1ccc(/C=N/O)cc1: 0.0

C10H12N2O

CC(=O)N[C@@H]1N[C@@H]1c1ccccc1: 0.0
CC(=O)N[C@@H]1N[C@H]1c1ccccc1: 1.4

C6H10N2O

C=C(C)[C@@H]1C(=O)N[C@H]1N: 0.6
C=C(C)[C@@H]1C(=O)N[C@@H]1N: 0.0